**Computed geometry (gas phase, Å, at the energy minimum)**

FC(F)(F)O[C@@H]1CC[C@@H]2CNC[C@@H]2SC1, C9H14F3NOS

29
C9H14F3NOS
F 0.89 2.10 4.03
C 1.62 1.88 2.96
F 2.69 1.15 3.33
F 2.11 3.06 2.53
O 0.87 1.27 2.05
C 1.55 0.92 0.81
C 0.76 1.52 -0.33
C -0.70 1.07 -0.44
C -0.92 -0.14 -1.33
C -2.39 -0.53 -1.48
N -2.29 -1.88 -2.02
C -1.32 -2.55 -1.15
C -0.25 -1.47 -0.90
S 0.27 -1.60 0.82
C 1.76 -0.59 0.79
H 2.54 1.39 0.83
H 1.29 1.31 -1.26
H 0.79 2.60 -0.19
H -1.10 0.88 0.56
H -1.28 1.89 -0.86
H -0.54 0.10 -2.33
H -2.93 0.13 -2.15
H -2.87 -0.50 -0.49
H -3.18 -2.36 -2.02
H -1.76 -2.84 -0.19
H -0.91 -3.44 -1.62
H 0.64 -1.66 -1.52
H 2.34 -0.85 -0.10
H 2.34 -0.88 1.66

Rotational constants (GHz): 1.264, 0.279, 0.259

N#Cc1ccc(C(=C=O)C[C@@H]2CO2)cc1, C12H9NO2

24
C12H9NO2
N -1.11 2.30 4.95
C -1.02 1.79 3.91
C -0.92 1.17 2.62
C -1.86 1.44 1.63
C -1.76 0.83 0.39
C -0.70 -0.05 0.10
C -0.58 -0.69 -1.21
C -1.34 -0.27 -2.21
O -2.03 0.09 -3.07
C 0.43 -1.77 -1.51
C 1.79 -1.25 -1.92
C 2.21 0.14 -1.75
O 1.79 -0.35 -3.03
C 0.24 -0.31 1.11
C 0.13 0.29 2.35
H -2.68 2.11 1.84
H -2.51 1.05 -0.36
H 0.54 -2.41 -0.63
H 0.07 -2.41 -2.31
H 2.57 -2.01 -1.98
H 1.53 0.84 -1.29
H 3.27 0.37 -1.67
H 1.07 -0.97 0.91
H 0.87 0.08 3.12

Rotational constants (GHz): 1.240, 0.329, 0.282

[SiH3]CO[SiH2]c1cccs1, C5H10OSSi2

19
C5H10OSSi2
Si -2.51 2.55 0.06
C -1.41 1.16 -0.56
O -1.82 -0.05 0.09
Si -1.00 -1.45 -0.18
C 0.79 -1.28 0.26
C 1.86 -1.31 -0.60
C 3.11 -1.13 0.03
C 2.98 -0.97 1.38
S 1.35 -1.03 1.87
H -2.32 2.73 1.51
H -3.92 2.24 -0.22
H -2.13 3.80 -0.64
H -1.50 1.05 -1.65
H -0.36 1.37 -0.35
H -1.68 -2.46 0.64
H -1.02 -1.80 -1.62
H 1.74 -1.46 -1.67
H 4.06 -1.13 -0.48
H 3.76 -0.81 2.11

Rotational constants (GHz): 1.861, 0.488, 0.456

CC(=O)NN1CC[C@@H](C(=O)O)C1, C7H12N2O3

24
C7H12N2O3
C -2.67 -0.56 2.61
C -1.49 -0.36 1.69
O -0.44 0.14 2.06
N -1.69 -0.77 0.40
N -0.73 -0.63 -0.60
C 0.45 -1.49 -0.39
C 1.56 -0.73 -1.09
C 1.23 0.73 -0.70
C 1.94 1.71 -1.59
O 1.49 2.25 -2.56
O 3.22 1.88 -1.20
C -0.29 0.77 -0.82
H -3.48 -1.12 2.14
H -3.03 0.42 2.91
H -2.33 -1.09 3.49
H -2.58 -1.12 0.11
H 0.27 -2.47 -0.82
H 0.67 -1.59 0.68
H 2.55 -1.03 -0.76
H 1.49 -0.85 -2.17
H 1.53 0.89 0.33
H 3.62 2.49 -1.83
H -0.58 1.09 -1.82
H -0.73 1.43 -0.08

Rotational constants (GHz): 2.111, 0.488, 0.472

COC[C@@H]1C(=O)N[C@H]1C1CC1, C8H13NO2

24
C8H13NO2
C -0.76 -0.48 -3.29
O -0.20 -0.05 -2.07
C 0.49 -1.10 -1.42
C 1.07 -0.56 -0.14
C 1.62 -1.63 0.82
O 2.47 -2.48 0.76
N 0.72 -1.28 1.78
C 0.07 -0.22 0.99
C 0.12 1.15 1.57
C -1.05 1.66 2.36
C -0.79 2.19 0.98
H -1.48 -1.28 -3.12
H -1.27 0.38 -3.73
H 0.01 -0.83 -3.97
H 1.29 -1.49 -2.06
H -0.20 -1.92 -1.20
H 1.78 0.24 -0.34
H 0.55 -1.64 2.70
H -0.96 -0.48 0.72
H 1.11 1.47 1.88
H -1.89 0.99 2.49
H -0.85 2.30 3.20
H -0.41 3.20 0.89
H -1.44 1.87 0.18

Rotational constants (GHz): 1.128, 0.930, 0.545